Enthalpies of homolysis, calculated (gas phase, 298.15 K, some bonds left out, ±3 kJ/mol)

CSc1cnsn1

| bond | radicals formed | enthalpy of homolysis (kJ/mol) |
| --- | --- | --- |
| C-H | CSc1[c]nsn1 + [H] | 474.5 |
| C-H | [CH2]Sc1cnsn1 + [H] | 398.9 |
| C-S | C[S] + [c]1cnsn1 | 372.5 |
| C-S | [CH3] + [S]c1cnsn1 | 301.3 |

C#Cc1cccc(NC(=O)COC(C)=O)c1

| bond | radicals formed | enthalpy of homolysis (kJ/mol) |
| --- | --- | --- |
| C-C | [C]#C + CC(=O)OCC(=O)Nc1c[c]ccc1 | 583.8 |
| C-H | [C]#Cc1cccc(NC(=O)COC(C)=O)c1 + [H] | 546.8 |
| C-H | C#Cc1[c]ccc(NC(=O)COC(C)=O)c1 + [H] | 479.7 |
| C-H | C#Cc1[c]c(NC(=O)COC(C)=O)ccc1 + [H] | 478.6 |
| C-H | C#Cc1cc[c]c(NC(=O)COC(C)=O)c1 + [H] | 475.6 |
| C-H | C#Cc1c[c]cc(NC(=O)COC(C)=O)c1 + [H] | 472.2 |
| C-N | C#Cc1c[c]ccc1 + CC(=O)OCC([NH])=O | 467.0 |
| C-H | C#Cc1cccc(NC(=O)COC([CH2])=O)c1 + [H] | 412.3 |
| N-H | C#Cc1cccc([N]C(=O)COC(C)=O)c1 + [H] | 411.8 |
| C-O | C#Cc1cccc(NC(=O)C[O])c1 + C[C]=O | 409.3 |
| C-C | C#Cc1cccc(NC(=O)CO[C]=O)c1 + [CH3] | 398.8 |
| C-H | C#Cc1cccc(NC(=O)[CH]OC(C)=O)c1 + [H] | 386.4 |
| C-C | C#Cc1cccc(N[C]=O)c1 + [CH2]OC(C)=O | 361.1 |
| C-N | C#Cc1cccc([NH])c1 + CC(=O)OC[C]=O | 357.5 |
| C-O | C#Cc1cccc(NC([CH2])=O)c1 + CC([O])=O | 351.5 |

Cc1ccc(C=CC(=O)OCC2CO2)cc1

| bond | radicals formed | enthalpy of homolysis (kJ/mol) |
| --- | --- | --- |
| C-C | Cc1cc[c]cc1 + [CH]=CC(=O)OCC1CO1 | 500.8 |
| C-H | Cc1[c]cc(C=CC(=O)OCC2CO2)cc1 + [H] | 471.1 |
| C-H | Cc1ccc(C=[C]C(=O)OCC2CO2)cc1 + [H] | 470.8 |
| C-H | Cc1c[c]c(C=CC(=O)OCC2CO2)cc1 + [H] | 469.3 |
| C-C | [CH]=Cc1ccc(C)cc1 + O=[C]OCC1CO1 | 448.8 |
| C-H | Cc1ccc([C]=CC(=O)OCC2CO2)cc1 + [H] | 437.7 |
| C-C | [CH3] + O=C(C=Cc1cc[c]cc1)OCC1CO1 | 434.3 |
| C-H | Cc1ccc(C=CC(=O)OC[C]2CO2)cc1 + [H] | 434.3 |
| C-H | Cc1ccc(C=CC(=O)OCC2[CH]O2)cc1 + [H] | 433.0 |
| C-O | Cc1ccc(C=C[C]=O)cc1 + [O]CC1CO1 | 417.0 |
| C-H | Cc1ccc(C=CC(=O)O[CH]C2CO2)cc1 + [H] | 399.0 |
| C-H | [CH2]c1ccc(C=CC(=O)OCC2CO2)cc1 + [H] | 367.5 |
| C-O | Cc1ccc(C=CC([O])=O)cc1 + [CH2]C1CO1 | 359.7 |

Nc1cncc(NC(=O)c2ccc3oncc3c2)c1

| bond | radicals formed | enthalpy of homolysis (kJ/mol) |
| --- | --- | --- |
| C-H | Nc1cncc(NC(=O)c2ccc3on[c]c3c2)c1 + [H] | 489.0 |
| C-H | Nc1cncc(NC(=O)c2c[c]c3oncc3c2)c1 + [H] | 484.5 |
| C-H | Nc1[c]c(NC(=O)c2ccc3oncc3c2)cnc1 + [H] | 475.0 |
| C-H | Nc1cncc(NC(=O)c2[c]c3cnoc3cc2)c1 + [H] | 466.9 |
| C-H | Nc1cncc(NC(=O)c2[c]cc3oncc3c2)c1 + [H] | 462.6 |
| C-N | Nc1c[c]cnc1 + [NH]C(=O)c1ccc2oncc2c1 | 454.9 |
| C-H | Nc1[c]ncc(NC(=O)c2ccc3oncc3c2)c1 + [H] | 450.3 |
| C-H | Nc1cn[c]c(NC(=O)c2ccc3oncc3c2)c1 + [H] | 447.4 |
| C-N | [NH2] + O=C(Nc1c[c]cnc1)c1ccc2oncc2c1 | 439.2 |
| C-C | Nc1cncc(N[C]=O)c1 + [c]1ccc2oncc2c1 | 425.7 |
| N-H | Nc1cncc([N]C(=O)c2ccc3oncc3c2)c1 + [H] | 396.2 |
| N-H | [NH]c1cncc(NC(=O)c2ccc3oncc3c2)c1 + [H] | 385.9 |
| C-N | [NH]c1cncc(N)c1 + O=[C]c1ccc2oncc2c1 | 348.2 |